**Bond dissociation enthalpy by substituent, computed (gas phase, 298.15 K, ±0.02 eV)**

substituent: molecule, product, bond dissociation enthalpy (eV)
vinyl: C=CCC(=O)C(O)C(=O)O, C=CCC(=O)[C](O)C(=O)O + [H], 3.338
4-fluorophenyl: O=C(O)C(O)C(=O)Cc1ccc(F)cc1, O=C(O)[C](O)C(=O)Cc1ccc(F)cc1 + [H], 3.364
4-methylphenyl: Cc1ccc(CC(=O)C(O)C(=O)O)cc1, Cc1ccc(CC(=O)[C](O)C(=O)O)cc1 + [H], 3.366
cyano: N#CCC(=O)C(O)C(=O)O, N#CCC(=O)[C](O)C(=O)O + [H], 3.329
dimethylphosphino: CP(C)CC(=O)C(O)C(=O)O, CP(C)CC(=O)[C](O)C(=O)O + [H], 3.353
trimethylsilyl: C[Si](C)(C)CC(=O)C(O)C(=O)O, C[Si](C)(C)CC(=O)[C](O)C(=O)O + [H], 3.330
hydroxy: O=C(O)C(O)C(=O)CO, O=C(O)[C](O)C(=O)CO + [H], 3.384
H: CC(=O)C(O)C(=O)O, CC(=O)[C](O)C(=O)O + [H], 3.317

tert-butyl: CC(C#N)CC(C)(C)C, CC(C#N)[CH]C(C)(C)C + [H], 4.321
formyl: CC(C#N)CC=O, CC(C#N)[CH]C=O + [H], 4.018
H: CC(C)C#N, [CH2]C(C)C#N + [H], 4.473
trifluoromethyl: CC(C#N)CC(F)(F)F, CC(C#N)[CH]C(F)(F)F + [H], 4.463
cyano: CC(C#N)CC#N, CC(C#N)[CH]C#N + [H], 4.116
ethyl: CCCC(C)C#N, CC[CH]C(C)C#N + [H], 4.354
acetyl: CC(=O)CC(C)C#N, CC(=O)[CH]C(C)C#N + [H], 4.070
benzyl: CC(C#N)CCc1ccccc1, CC(C#N)[CH]Cc1ccccc1 + [H], 4.373
methoxy: COCC(C)C#N, CO[CH]C(C)C#N + [H], 4.165
methoxycarbonyl: COC(=O)CC(C)C#N, COC(=O)[CH]C(C)C#N + [H], 4.165
isopropyl: CC(C)CC(C)C#N, CC(C)[CH]C(C)C#N + [H], 4.359
mercapto: CC(C#N)CS, CC(C#N)[CH]S + [H], 4.110
ethynyl: C#CCC(C)C#N, C#C[CH]C(C)C#N + [H], 3.932
chloro: CC(C#N)CCl, CC(C#N)[CH]Cl + [H], 4.278
phenyl: CC(C#N)Cc1ccccc1, CC(C#N)[CH]c1ccccc1 + [H], 3.894
hydroxymethyl: CC(C#N)CCO, CC(C#N)[CH]CO + [H], 4.417
methylthio: CSCC(C)C#N, CS[CH]C(C)C#N + [H], 4.061
vinyl: C=CCC(C)C#N, C=C[CH]C(C)C#N + [H], 3.775
aminomethyl: CC(C#N)CCN, CC(C#N)[CH]CN + [H], 4.381
methyl: CCC(C)C#N, C[CH]C(C)C#N + [H], 4.343